Geometry (computed, gas phase, Å, at the energy minimum)

17
C6H10O
H 0.128 -0.341 3.192
H 3.172 -0.823 1.274
H -0.910 -1.703 0.639
C 1.051 -0.755 1.137
H -1.043 2.202 -1.825
H -1.198 1.003 -3.128
H 2.456 -1.937 0.096
C 2.383 -0.942 0.535
C -1.418 1.206 -2.084
H -0.579 1.340 0.402
H -2.108 0.451 0.248
C -1.026 0.395 0.068
C -0.418 -0.750 0.822
H 2.533 -0.223 -0.269
H -2.503 1.196 -1.936
C 0.271 -0.528 2.145
O -0.790 0.209 -1.316

Structure: COC[C@@H]1C=C1C

17
C6H5F3O3
H 1.058 1.623 1.120
O 1.609 -1.392 -2.371
C 0.393 0.554 -0.689
C 0.139 -1.340 0.769
F -2.087 0.865 0.697
F -1.202 1.863 2.389
F -1.137 2.789 0.443
H -1.066 -1.061 -0.936
O 0.353 -0.244 1.549
C 0.806 -1.811 -1.577
H 1.426 0.642 -1.019
C -0.015 -0.907 -0.681
C -1.057 1.624 1.092
H 0.622 -2.888 -1.448
O 0.109 -2.446 1.209
C 0.270 0.953 0.784
H -0.222 1.176 -1.332

Structure: O=C[C@@H]1C[C@@H](C(F)(F)F)OC1=O

28
C11H11NO4S
C -1.976 -0.973 0.646
H -2.694 2.288 1.278
C -0.297 0.635 -2.349
H 3.620 -0.583 -0.436
O 0.928 -2.530 0.885
O 1.733 -0.512 -1.300
O 0.911 1.391 -2.096
N -3.752 -0.112 3.545
H -2.093 -1.953 1.082
C -3.187 -0.000 2.540
C -1.091 0.452 -1.089
H 2.946 -2.120 -1.086
H 2.461 0.594 1.621
C -2.483 0.149 1.299
S 2.147 -1.712 1.085
C 1.618 -0.094 1.653
H 0.797 0.254 1.028
H -0.830 1.255 -3.065
C 2.728 -1.196 -0.557
C -1.282 -0.814 -0.547
H -0.051 -0.319 -2.807
H -1.446 2.558 -0.845
C -1.603 1.572 -0.429
H -0.851 -1.681 -1.026
O 2.857 1.435 -1.032
H 1.272 -0.230 2.674
C 1.913 0.822 -1.434
C -2.297 1.428 0.761

Structure: C[S@@](=O)COC(=O)OCc1ccc(C#N)cc1